Enthalpies of isomers (computed, gas phase, 298.15 K)

**C8H12BrN (±0.2 kcal/mol)**

{"isomer": "C=CC/C=C/N[C@H](Br)C=C", "enthalpy_above_the_lowest_of_these_kcal_per_mol": 0.7}
{"isomer": "C=CC/C=C\\N[C@H](Br)C=C", "enthalpy_above_the_lowest_of_these_kcal_per_mol": 0.0}

**C15H20O (±0.3 kcal/mol)**

{"isomer": "COc1ccc(/C=C\\C=C\\C(C)(C)C)cc1", "enthalpy_above_the_lowest_of_these_kcal_per_mol": 2.3}
{"isomer": "COc1ccc(/C=C/C=C/C(C)(C)C)cc1", "enthalpy_above_the_lowest_of_these_kcal_per_mol": 0.0}
{"isomer": "COc1ccc(/C=C\\C=C/C(C)(C)C)cc1", "enthalpy_above_the_lowest_of_these_kcal_per_mol": 6.5}
{"isomer": "COc1ccc(/C=C/C=C\\C(C)(C)C)cc1", "enthalpy_above_the_lowest_of_these_kcal_per_mol": 3.8}

**C12H14O2 (±0.6 kcal/mol)**

{"isomer": "C=C[C@H](O/C=C/C(=C)C)c1ccco1", "enthalpy_above_the_lowest_of_these_kcal_per_mol": 15.9}
{"isomer": "C=CCO/C=C\\c1ccc(OC)cc1", "enthalpy_above_the_lowest_of_these_kcal_per_mol": 0.0}

**C4H10BNO3 (±0.19 kcal/mol)**

{"isomer": "CN(/C=C/O)CB(O)O", "enthalpy_above_the_lowest_of_these_kcal_per_mol": 3.6}
{"isomer": "CN(/C=C\\O)CB(O)O", "enthalpy_above_the_lowest_of_these_kcal_per_mol": 0.0}